Bonds broken and formed, calculated (isolated molecules, 298.15 K, bond dissociation enthalpies in kJ/mol, ±3 kJ/mol):

CCSc1nc(C)co1 + CCl -> CCSC + Cc1coc(Cl)n1: ΔH 23.8 kJ/mol
  broken: S-C in CCSc1nc(C)co1 396.2, C-Cl in CCl 349.7
  formed: S-C in CCSC 306.2, C-Cl in Cc1coc(Cl)n1 415.9

CCc1[nH]c(NN)c(Oc2cc3ccc(F)cc3nn2)c1F + ClCl -> CCc1[nH]c(NN)c(Oc2cc3cc(Cl)c(F)cc3nn2)c1F + Cl: ΔH -109.3 kJ/mol
  broken: C-H in CCc1[nH]c(NN)c(Oc2cc3ccc(F)cc3nn2)c1F 482.6, Cl-Cl in ClCl 242.0
  formed: C-Cl in CCc1[nH]c(NN)c(Oc2cc3cc(Cl)c(F)cc3nn2)c1F 402.8, H-Cl in Cl 431.1